**Bond dissociation enthalpies, calculated (gas phase, 298.15 K, from a machine-learned potential, ±0.02 eV)**

**CS(=O)(=O)c1c[nH]c(C=O)n1**

bond: radicals formed | bond dissociation enthalpy (eV)
C-H: CS(=O)(=O)c1[c][nH]c(C=O)n1 + [H] | 5.330
C-C: CS(=O)(=O)c1c[nH][c]n1 + [CH]=O | 4.557
C-H: [CH2]S(=O)(=O)c1c[nH]c(C=O)n1 + [H] | 4.546
N-H: CS(=O)(=O)C1=C[N]C(C=O)=N1 + [H] | 4.519
C-H: CS(=O)(=O)c1c[nH]c([C]=O)n1 + [H] | 4.106
C-S: C[S](=O)=O + O=Cc1n[c]c[nH]1 | 3.717
C-S: [CH3] + O=Cc1nc([S](=O)=O)c[nH]1 | 3.201

**CS(=O)(=O)c1c[nH]c(Cc2ccccc2)n1**

C-H: CS(=O)(=O)c1[c][nH]c(Cc2ccccc2)n1 + [H] | 5.319
C-H: CS(=O)(=O)c1c[nH]c(Cc2cc[c]cc2)n1 + [H] | 4.909
C-H: CS(=O)(=O)c1c[nH]c(Cc2c[c]ccc2)n1 + [H] | 4.899
C-H: CS(=O)(=O)c1c[nH]c(Cc2[c]cccc2)n1 + [H] | 4.885
C-H: [CH2]S(=O)(=O)c1c[nH]c(Cc2ccccc2)n1 + [H] | 4.538
C-C: CS(=O)(=O)c1c[nH][c]n1 + [CH2]c1ccccc1 | 4.323
N-H: CS(=O)(=O)C1=C[N]C(Cc2ccccc2)=N1 + [H] | 4.258
C-C: [CH2]c1nc(S(C)(=O)=O)c[nH]1 + [c]1ccccc1 | 4.024
C-S: C[S](=O)=O + [c]1c[nH]c(Cc2ccccc2)n1 | 3.813
C-H: CS(=O)(=O)c1c[nH]c([CH]c2ccccc2)n1 + [H] | 3.630
C-S: [CH3] + O=[S](=O)c1c[nH]c(Cc2ccccc2)n1 | 3.177